Distorted molecules: computed positions (Å), relaxed positions (Å), forces (eV/Å, ±0.009) and work on the way back, half of force times distance (eV); atoms in the order of the SMILES, hydrogens last

F[C@@H](C[C@@H]1CO1)c1ccncc1:

22
positions, relaxed positions, forces, work
F -0.912 -0.027 -2.514 -0.849 -0.040 -2.510 0.591 -0.439 0.116 0.022
C -0.610 0.336 -1.197 -0.613 0.377 -1.205 -0.259 0.294 0.137 0.006
C -1.661 -0.395 -0.308 -1.651 -0.292 -0.317 0.578 5.210 0.235 0.270
C -1.573 0.131 1.110 -1.535 0.159 1.109 3.984 -1.828 -0.182 0.050
C -2.691 0.586 1.812 -2.707 0.544 1.891 -1.454 -1.051 5.113 0.236
O -1.825 1.535 1.301 -1.845 1.541 1.333 0.180 0.660 -0.979 -0.015
C 0.862 0.061 -0.802 0.796 0.035 -0.820 -4.189 -0.850 -1.710 0.165
C 1.464 0.846 0.111 1.489 0.815 0.099 2.957 0.561 1.353 0.020
C 2.761 0.507 0.483 2.770 0.429 0.474 0.264 -3.644 -1.671 0.151
N 3.432 -0.694 -0.034 3.389 -0.654 -0.002 -1.484 2.946 1.183 0.110
C 2.724 -1.420 -0.895 2.717 -1.387 -0.892 -0.005 0.426 0.189 0.007
C 1.394 -1.095 -1.263 1.431 -1.093 -1.328 1.835 -1.553 -1.186 0.071
H -0.804 1.410 -1.207 -0.754 1.459 -1.180 0.101 -0.028 0.508 0.009
H -1.531 -1.384 -0.393 -1.522 -1.375 -0.378 0.359 -3.711 -0.103 -0.016
H -2.618 -0.058 -0.683 -2.638 -0.039 -0.705 -0.348 -0.275 -0.294 0.004
H -0.632 -0.220 1.725 -0.658 -0.178 1.650 -1.962 0.587 -1.238 0.084
H -3.698 0.436 1.498 -3.686 0.483 1.434 -0.510 0.442 -0.846 0.034
H -2.631 0.443 2.968 -2.675 0.471 2.970 -0.166 0.494 -1.950 0.009
H 1.066 1.728 0.549 1.041 1.707 0.518 -0.674 0.523 0.047 0.002
H 3.256 1.047 1.249 3.327 1.019 1.190 0.727 0.286 0.330 0.012
H 3.261 -2.279 -1.331 3.234 -2.259 -1.275 -0.489 0.396 0.305 0.019
H 0.922 -1.728 -2.034 0.941 -1.722 -2.058 -0.038 0.552 0.644 -0.006

Sum of the work: 1.243 eV. Energy above the relaxed shape: 1.294 eV

O=C(O)CBCCc1ccccc1:

26
positions, relaxed positions, forces, work
O 1.262 2.384 0.773 1.262 2.384 0.773 -0.059 0.003 -0.010 0.000
C 0.220 1.925 1.169 0.220 1.925 1.169 -0.005 -0.046 0.112 0.000
O 0.158 1.024 2.169 0.158 1.024 2.169 0.038 -0.003 0.007 0.000
C -1.134 2.214 0.610 -1.134 2.214 0.610 -1.798 -0.491 1.593 0.000
B -1.402 1.525 -0.782 -1.402 1.525 -0.782 -0.071 -0.026 0.049 0.000
C -0.290 1.215 -1.837 -0.290 1.215 -1.837 0.033 0.011 0.007 0.000
C -0.193 -0.309 -2.074 -0.193 -0.309 -2.074 0.006 0.008 0.022 0.000
C 0.181 -1.034 -0.806 0.181 -1.034 -0.806 -0.020 -0.004 -0.017 0.000
C -0.793 -1.644 -0.016 -0.793 -1.644 -0.016 0.026 0.000 0.007 0.000
C -0.454 -2.270 1.179 -0.454 -2.270 1.179 0.004 -0.001 -0.004 0.000
C 0.871 -2.296 1.599 0.871 -2.296 1.599 -0.024 0.004 0.011 0.000
C 1.850 -1.686 0.821 1.850 -1.686 0.821 0.022 -0.015 0.012 0.000
C 1.506 -1.059 -0.370 1.506 -1.059 -0.370 0.021 0.023 -0.023 0.000
H 1.071 0.809 2.401 1.071 0.809 2.401 -0.017 0.004 -0.016 0.000
H -1.168 3.284 0.365 -1.168 3.284 0.365 -0.060 0.011 0.061 0.000
H -1.991 1.985 1.412 -1.914 2.006 1.338 1.952 0.538 -1.799 0.147
H -2.537 1.268 -1.057 -2.537 1.268 -1.057 0.005 0.008 -0.009 0.000
H 0.688 1.600 -1.546 0.688 1.600 -1.546 -0.011 -0.012 -0.005 0.000
H -0.570 1.689 -2.784 -0.570 1.689 -2.784 -0.005 -0.002 0.005 0.000
H -1.149 -0.688 -2.438 -1.149 -0.688 -2.438 -0.005 -0.003 -0.006 0.000
H 0.552 -0.509 -2.845 0.552 -0.509 -2.845 0.000 0.001 -0.001 0.000
H -1.825 -1.636 -0.345 -1.825 -1.636 -0.345 -0.010 0.002 -0.005 0.000
H -1.222 -2.738 1.778 -1.222 -2.738 1.778 -0.003 -0.004 0.001 0.000
H 1.138 -2.788 2.524 1.138 -2.788 2.524 0.003 -0.002 0.002 0.000
H 2.884 -1.706 1.138 2.884 -1.706 1.138 -0.004 0.001 -0.003 0.000
H 2.273 -0.582 -0.968 2.273 -0.582 -0.968 -0.017 -0.007 0.008 0.000

Sum of the work: 0.147 eV. Energy above the relaxed shape: 0.165 eV

C=CC[C@@H](C)OC(=O)COc1ccccc1:

32
positions, relaxed positions, forces, work
C 1.316 2.628 1.077 1.318 2.649 1.080 -0.217 0.355 -0.573 0.003
C 0.631 1.635 0.430 0.615 1.703 0.461 1.030 2.273 2.490 0.108
C -0.299 1.969 -0.641 -0.317 1.967 -0.681 0.021 1.680 -0.917 0.016
C 0.106 1.206 -1.889 0.072 1.252 -1.971 -1.879 3.770 -2.858 0.236
C 1.492 1.505 -2.419 1.470 1.562 -2.447 0.407 1.284 -1.019 0.046
O 0.045 -0.122 -1.729 0.032 -0.181 -1.741 0.351 -5.106 1.141 0.141
C -1.079 -0.815 -1.857 -1.150 -0.775 -1.878 -4.641 6.437 -1.753 0.312
O -2.161 -0.119 -2.231 -2.165 -0.244 -2.256 4.516 -4.370 1.750 0.242
C -1.054 -2.253 -1.530 -1.082 -2.255 -1.538 -0.696 -2.090 -0.274 0.013
O -0.040 -2.674 -0.585 -0.091 -2.586 -0.598 -1.638 1.184 -1.207 0.102
C -0.204 -2.045 0.611 -0.223 -2.038 0.647 -1.350 0.226 1.683 0.044
C 0.823 -2.227 1.508 0.876 -2.193 1.491 1.360 -0.021 -0.866 0.043
C 0.775 -1.681 2.782 0.843 -1.662 2.770 1.758 -0.567 0.090 0.054
C -0.270 -0.975 3.248 -0.280 -0.971 3.221 -2.684 0.232 -1.901 0.040
C -1.401 -0.818 2.356 -1.371 -0.826 2.377 3.076 -1.291 0.557 0.057
C -1.401 -1.353 1.078 -1.354 -1.356 1.087 1.073 -0.626 -0.768 0.023
H 2.005 2.441 1.906 1.972 2.412 1.906 -0.329 -0.151 -0.275 0.008
H 1.232 3.737 0.796 1.250 3.687 0.781 0.013 -1.884 0.170 0.046
H 0.645 0.630 0.833 0.705 0.673 0.788 0.242 -0.096 -0.221 0.010
H -0.290 3.115 -0.876 -0.355 3.039 -0.889 0.150 -2.043 0.366 0.070
H -1.322 1.738 -0.366 -1.329 1.652 -0.419 -0.231 -0.278 -0.094 0.015
H -0.687 1.493 -2.669 -0.663 1.480 -2.741 1.243 -0.306 0.769 -0.011
H 1.651 0.993 -3.426 1.685 1.030 -3.372 -0.016 0.533 1.568 0.052
H 1.600 2.614 -2.584 1.564 2.632 -2.631 -0.309 -0.982 -0.043 -0.002
H 2.266 1.303 -1.672 2.204 1.278 -1.696 -0.105 -0.518 -0.330 0.014
H -0.857 -2.820 -2.475 -0.823 -2.795 -2.447 -0.082 0.422 0.813 0.015
H -2.118 -2.519 -1.199 -2.076 -2.569 -1.222 1.583 0.229 -0.352 0.032
H 1.760 -2.687 1.118 1.742 -2.723 1.121 -0.939 0.200 0.521 0.006
H 1.642 -1.791 3.408 1.701 -1.781 3.417 0.210 -0.179 0.131 0.006
H -0.305 -0.602 4.238 -0.301 -0.551 4.216 -0.032 0.411 0.653 0.003
H -2.189 -0.320 2.777 -2.248 -0.293 2.713 -2.178 1.149 0.411 0.067
H -2.273 -1.257 0.429 -2.217 -1.222 0.451 0.294 0.123 0.334 0.014

Sum of the work: 1.824 eV. Energy above the relaxed shape: 1.898 eV